Conformers of CS[C@@H](C)NC(=O)c1ccccc1 (calculated, gas phase, atoms numbered as in the SMILES, hydrogens last, ±0.4 kJ/mol)

conformer: shape | energy above the lowest (kJ/mol)
- 1: C1-S2-C3-C4 176°; S2-C3-N5-C6 105°; C3-N5-C6-O7 8°; N5-C6-C8-C9 -156° | 0.00
- 2: C1-S2-C3-C4 -51°; S2-C3-N5-C6 159°; C3-N5-C6-O7 7°; N5-C6-C8-C9 -19° | 10.04
- 3: C1-S2-C3-C4 -50°; S2-C3-N5-C6 156°; C3-N5-C6-O7 7°; N5-C6-C8-C9 -156° | 12.08
- 4: C1-S2-C3-C4 64°; S2-C3-N5-C6 104°; C3-N5-C6-O7 5°; N5-C6-C8-C9 -153° | 12.33
- 5: C1-S2-C3-C4 176°; S2-C3-N5-C6 95°; C3-N5-C6-O7 -150°; N5-C6-C8-C9 40° | 14.83